# Heats of reaction, computed (isolated molecules, 298.15 K, from a machine-learned potential, ±0.9 kcal/mol)

reaction                                                                                       ΔH (kcal/mol)
FC(F)(F)OCO[SiH3] + ClCl = FC(F)(F)OC(Cl)O[SiH3] + Cl                                          -29.0
FC(F)(F)O[SiH2]OCc1ccc(Cl)cc1 + ClCl = FC(F)(F)O[SiH2]OCc1ccc(Cl)c(Cl)c1 + Cl                  -26.8
FC(F)(F)O[SiH2]OCc1ccc(Cl)cc1 + O[N+](=O)[O-] = O=[N+]([O-])c1cc(CO[SiH2]OC(F)(F)F)ccc1Cl + O  -22.5